**Isomers (computed, isolated molecules, 298.15 K)**

C8H15BO4 (±0.2 kcal/mol):

| isomer | enthalpy above the lowest of these (kcal/mol) |
| --- | --- |
| C=C[C@H](COC)OC/C=C\B(O)O | 0.4 |
| C=C[C@H](COC)OC/C=C/B(O)O | 0.0 |

C13H16O (±0.6 kcal/mol):

| isomer | enthalpy above the lowest of these (kcal/mol) |
| --- | --- |
| COC#Cc1cccc(C(C)(C)C)c1 | 38.0 |
| OC[C@H]1C[C@@H]1/C=C\Cc1ccccc1 | 18.7 |
| c1ccc([C@H]2CC[C@@H]([C@@H]3CO3)C2)cc1 | 10.9 |
| Cc1ccc(C[C@H](C=O)C2CC2)cc1 | 7.4 |
| Cc1ccc(CC(=O)C2CCC2)cc1 | 0.0 |

C15H24N2O2 (±0.3 kcal/mol):

| isomer | enthalpy above the lowest of these (kcal/mol) |
| --- | --- |
| c1onnc1CO[C@H]1CCC[C@H]2CCCC[C@H]2CC1 | 2.3 |
| c1onnc1CO[C@H]1CCC[C@@H]2CCCC[C@@H]2CC1 | 2.2 |
| c1onnc1CO[C@H]1CCC[C@@H]2CCCC[C@H]2CC1 | 1.9 |
| c1onnc1CO[C@H]1CCC[C@H]2CCCC[C@@H]2CC1 | 0.0 |

C11H13F (±0.2 kcal/mol):

| isomer | enthalpy above the lowest of these (kcal/mol) |
| --- | --- |
| CCC/C=C\c1ccc(F)cc1 | 1.8 |
| CCC/C=C/c1ccc(F)cc1 | 0.0 |

C12H11FO (±0.6 kcal/mol):

| isomer | enthalpy above the lowest of these (kcal/mol) |
| --- | --- |
| Fc1ccc(C2=C[C@H]([C@H]3CO3)C2)cc1 | 7.2 |
| CC(=O)C[C@H]1C=C1c1ccc(F)cc1 | 0.0 |

C18H19N3O2S (±0.3 kcal/mol):

| isomer | enthalpy above the lowest of these (kcal/mol) |
| --- | --- |
| O=C(N[C@]1(Cc2ccccc2)C[C@H]2CCS[C@@H]2O1)c1ccncn1 | 13.1 |
| O=C(N[C@]1(Cc2ccccc2)C[C@@H]2CCS[C@H]2O1)c1ccncn1 | 12.7 |
| O=C(N[C@]1(Cc2ccccc2)C[C@@H]2CCS[C@@H]2O1)c1ccncn1 | 0.2 |
| O=C(N[C@]1(Cc2ccccc2)C[C@H]2CCS[C@H]2O1)c1ccncn1 | 0.0 |

C12H10FN5O3 (±0.3 kcal/mol):

| isomer | enthalpy above the lowest of these (kcal/mol) |
| --- | --- |
| O=Cc1ncccc1[C@H](F)[C@@H](O)NC(=O)c1cnncn1 | 0.5 |
| O=Cc1ncccc1[C@H](F)[C@H](O)NC(=O)c1cnncn1 | 0.0 |

C15H24N2O4 (±0.3 kcal/mol):

| isomer | enthalpy above the lowest of these (kcal/mol) |
| --- | --- |
| C=C[C@H]1[C@@H](NO)[C@H](C(C)=O)[C@@H]2C[C@H](NC)[C@@H](C(=O)OC)[C@@H]12 | 9.2 |
| C=C[C@H]1[C@H](NO)[C@@H](C(C)=O)[C@@H]2C[C@H](NC)[C@H](C(=O)OC)[C@@H]12 | 7.2 |
| C=C[C@H]1[C@@H](NO)[C@H](C(C)=O)[C@@H]2C[C@H](NC)[C@@H](C(=O)OC)[C@H]12 | 1.0 |
| C=C[C@H]1[C@H](NO)[C@@H](C(C)=O)[C@@H]2C[C@@H](NC)[C@H](C(=O)OC)[C@H]12 | 0.0 |